**Heats of reaction (computed, isolated molecules, 298.15 K, ±4 kJ/mol)**

reaction	ΔH (kJ/mol)	ΔG (kJ/mol)
O=C(Oc1nnsn1)C1CC(S)NCS1 + chlorine (ClCl) = O=C(Oc1nnsn1)C1CC(S)NC(Cl)S1 + hydrogen chloride (Cl)	-109.5	-107.9
O=C(Oc1nnsn1)C1CC(S)NCS1 + water (O) = O=C(O)C1CC(S)NCS1 + Oc1nnsn1	-27.6	-34.5
O=C(Oc1nnsn1)C1CC(S)NCS1 + hydrogen peroxide (OO) = O=C(Oc1nnsn1)C1CC(S)NCS1=O + water (O)	-210.7	-204.7
O=C(Oc1nnsn1)C1CC(S)NCS1 + chlorine (ClCl) = O=C(Oc1nnsn1)C1SCNC(S)C1Cl + hydrogen chloride (Cl)	-103.6	-104.7
O=C(Oc1nnsn1)C1CC(S)NCS1 + methane (C) = CC1CC(S)NCS1 + O=COc1nnsn1	35.3	21.8
Fc1cccc(NCC2CC2)c1 + nitric acid (O[N+](=O)[O-]) = O=[N+]([O-])c1c(F)cccc1NCC1CC1 + water (O)	-103.5	-96.9
Fc1cccc(NCC2CC2)c1 + chlorine (ClCl) = Fc1cccc(NCC2(Cl)CC2)c1 + hydrogen chloride (Cl)	-124.4	-120.4
Fc1cccc(NCC2CC2)c1 + nitric acid (O[N+](=O)[O-]) = O=[N+]([O-])c1ccc(F)cc1NCC1CC1 + water (O)	-136.9	-130.0
Fc1cccc(NCC2CC2)c1 + chlorine (ClCl) = Fc1cc(NCC2CC2)ccc1Cl + hydrogen chloride (Cl)	-111.3	-108.7
Fc1cccc(NCC2CC2)c1 + hydrogen ([H][H]) = CC(C)CNc1cccc(F)c1	-156.5	-122.8
Fc1cccc(NCC2CC2)c1 + chlorine (ClCl) = Fc1ccc(Cl)c(NCC2CC2)c1 + hydrogen chloride (Cl)	-126.3	-123.8
Fc1cccc(NCC2CC2)c1 + hydrogen ([H][H]) = CCCCNc1cccc(F)c1	-148.0	-116.5
Fc1cccc(NCC2CC2)c1 + chlorine (ClCl) = Fc1cccc(NC(Cl)C2CC2)c1 + hydrogen chloride (Cl)	-140.6	-136.5